## Reaction enthalpies from bond strengths, computed (isolated molecules, 298.15 K, bond dissociation enthalpies in kJ/mol, machine-learned potential, ±2 kJ/mol)

CSCCCCC(N)=O + Br -> CSCCBr + CCC(N)=O: ΔH 16.5 kJ/mol
  broken: C-C in CSCCCCC(N)=O 371.3, Br-H in Br 364.7
  formed: C-Br in CSCCBr 294.4, C-H in CCC(N)=O 425.1